One bond to hydrogen stretched or pressed, calculated positions (Å) and forces (kcal/mol/Å, ±0.2). Atoms in the order of the SMILES, hydrogens last

molecule,bond,relaxed length (Å),length (Å),"force on H, away from its neighbour (kcal/mol/Å)",energy above the relaxed shape (kcal/mol)
O=CCOCOc1ccccc1,C5–H17,1.089,1.307,-90.8,12.2
O=[N+]([O-])c1ccc([C@@H]2C[C@@H]2/C=C/CCO)cc1,C6–H19,1.082,1.190,-64.2,3.9
OB(O)[C@@H](Br)CCc1ccncc1,C7–H20,1.090,1.003,85.8,3.5
CC(=O)CC(=C=O)CN(C)C,C1–H13,1.090,1.003,85.7,3.4

## O=CCOCOc1ccccc1

atom,x (Å),y (Å),z (Å),Fx (kcal/mol/Å),Fy (kcal/mol/Å),Fz (kcal/mol/Å)
O1,-0.466,-3.284,1.522,0.0,-0.2,-0.2
C2,-0.878,-2.202,1.190,0.2,0.3,0.3
C3,-2.107,-2.038,0.318,0.6,-1.7,-0.2
O4,-2.206,-0.754,-0.264,1.5,6.3,-4.4
C5,-1.402,-0.610,-1.395,-14.2,69.4,-27.4
O6,-0.030,-0.726,-1.120,-7.0,3.6,-2.6
C7,0.596,0.344,-0.528,1.0,1.6,1.5
C8,1.987,0.284,-0.507,0.0,0.1,0.3
C9,2.711,1.316,0.070,-0.3,-0.3,-0.3
C10,2.055,2.412,0.625,0.9,0.2,0.3
C11,0.670,2.458,0.606,-1.0,-0.4,-0.2
C12,-0.075,1.424,0.039,0.8,-0.1,0.2
H13,-0.409,-1.265,1.533,0.1,0.2,0.2
H14,-2.115,-2.828,-0.437,0.0,-0.2,-0.1
H15,-2.984,-2.159,0.954,-0.1,0.2,-0.1
H16,-1.606,-1.404,-2.115,-1.0,3.6,-1.5
H17,-1.678,0.564,-1.898,18.7,-81.9,34.5
H18,2.478,-0.572,-0.947,0.1,-0.2,-0.2
H19,3.790,1.266,0.083,0.1,0.0,0.0
H20,2.621,3.216,1.073,-0.2,-0.2,-0.2
H21,0.149,3.297,1.044,0.0,0.1,0.1
H22,-1.152,1.456,0.068,-0.1,-0.1,0.0

## O=[N+]([O-])c1ccc([C@@H]2C[C@@H]2/C=C/CCO)cc1

atom,x (Å),y (Å),z (Å),Fx (kcal/mol/Å),Fy (kcal/mol/Å),Fz (kcal/mol/Å)
O1,2.830,2.136,-2.941,-0.2,-0.2,0.2
N2,2.733,2.408,-1.754,0.3,0.5,-0.1
O3,3.035,3.483,-1.257,-0.1,-0.1,0.1
C4,2.221,1.367,-0.858,-0.3,-1.4,-0.6
C5,2.055,1.660,0.487,-0.1,1.7,2.7
C6,1.553,0.673,1.321,-8.1,11.3,57.4
C7,1.222,-0.595,0.828,-0.9,-0.1,3.4
C8,0.666,-1.604,1.765,-0.2,-0.4,0.2
C9,-0.110,-2.793,1.287,0.2,-0.2,-0.3
C10,-0.851,-1.692,1.980,0.8,0.1,-0.1
C11,-1.750,-0.761,1.266,-0.4,0.0,0.1
C12,-2.104,-0.827,-0.020,0.0,0.2,-0.4
C13,-2.907,0.226,-0.718,0.0,-0.1,-0.1
C14,-2.005,1.128,-1.557,0.1,0.2,0.3
O15,-1.106,1.872,-0.756,-0.5,0.0,-0.6
C16,1.413,-0.854,-0.529,0.6,1.6,-0.5
C17,1.911,0.124,-1.382,0.1,0.0,-0.6
H18,2.302,2.644,0.853,0.0,-0.1,0.0
H19,1.389,0.908,2.476,8.8,-12.6,-62.3
H20,1.254,-1.741,2.664,-0.2,0.2,-0.3
H21,-0.260,-2.902,0.224,0.0,0.0,0.1
H22,0.018,-3.725,1.816,0.0,0.0,0.1
H23,-1.128,-1.886,3.007,-0.2,0.0,0.3
H24,-2.126,0.069,1.857,0.2,0.0,-0.1
H25,-1.744,-1.647,-0.635,-0.1,-0.1,0.2
H26,-3.433,0.843,0.012,-0.1,0.1,0.0
H27,-3.649,-0.234,-1.374,0.2,0.1,0.1
H28,-1.461,0.528,-2.295,0.1,0.0,0.0
H29,-2.603,1.860,-2.096,0.0,0.0,0.0
H30,-0.623,1.248,-0.205,0.2,-0.2,0.2
H31,1.183,-1.830,-0.928,-0.2,-0.6,0.0
H32,2.059,-0.063,-2.435,-0.1,0.2,0.6

## OB(O)[C@@H](Br)CCc1ccncc1

atom,x (Å),y (Å),z (Å),Fx (kcal/mol/Å),Fy (kcal/mol/Å),Fz (kcal/mol/Å)
O1,2.196,1.607,-1.987,0.9,0.1,-0.1
B2,0.868,1.779,-2.219,-1.2,0.1,-0.1
O3,0.461,2.687,-3.138,0.4,-0.2,0.1
C4,-0.102,0.869,-1.349,0.2,0.2,-0.5
Br5,-1.971,1.141,-1.909,0.4,0.0,0.0
C6,0.257,-0.609,-1.393,-0.4,1.6,0.8
C7,-0.564,-1.500,-0.456,-26.3,76.1,8.0
C8,-0.439,-1.080,0.980,-1.0,1.7,-0.2
C9,-1.420,-0.318,1.606,0.3,0.3,1.1
C10,-1.234,0.083,2.925,-0.4,-0.1,-0.5
N11,-0.155,-0.221,3.649,0.7,-0.3,0.0
C12,0.783,-0.955,3.043,-0.6,0.3,0.1
C13,0.690,-1.399,1.731,0.1,-0.2,-0.3
H14,2.734,2.194,-2.523,-0.3,-0.1,0.2
H15,-0.496,2.706,-3.226,-0.1,0.0,0.1
H16,-0.096,1.218,-0.315,0.0,-0.1,0.0
H17,0.167,-0.979,-2.416,-0.1,-0.1,-0.2
H18,1.314,-0.672,-1.120,0.0,0.0,0.0
H19,-1.611,-1.476,-0.757,-0.5,1.5,0.2
H20,-0.243,-2.445,-0.559,27.8,-80.7,-8.7
H21,-2.320,-0.036,1.075,-0.1,0.0,-0.1
H22,-1.989,0.677,3.424,0.0,0.0,0.1
H23,1.652,-1.199,3.640,0.3,-0.1,0.2
H24,1.488,-1.992,1.304,0.1,0.1,0.1

## CC(=O)CC(=C=O)CN(C)C

atom,x (Å),y (Å),z (Å),Fx (kcal/mol/Å),Fy (kcal/mol/Å),Fz (kcal/mol/Å)
C1,-0.914,-2.286,1.396,8.4,4.5,-79.7
C2,-1.464,-0.981,0.894,0.5,-0.4,-2.0
O3,-2.275,-0.914,0.000,-0.5,0.5,-0.2
C4,-0.983,0.282,1.606,-0.3,0.6,0.1
C5,-0.605,1.379,0.652,-0.5,0.1,0.2
C6,-1.470,2.308,0.307,1.4,-1.4,0.4
O7,-2.215,3.153,0.017,-1.0,1.1,-0.4
C8,0.740,1.306,-0.013,0.1,-0.7,0.3
N9,0.897,0.053,-0.743,0.4,0.0,-0.2
C10,2.298,-0.171,-1.059,-0.6,-0.1,-0.2
C11,0.104,0.059,-1.963,0.1,0.3,-0.2
H12,0.153,-2.315,1.177,0.4,0.2,-1.9
H13,-1.020,-2.348,2.391,-9.1,-5.3,85.1
H14,-1.417,-3.117,0.913,0.4,0.3,-1.7
H15,-0.125,0.052,2.239,0.2,-0.1,0.2
H16,-1.798,0.592,2.264,0.0,0.1,0.1
H17,1.512,1.330,0.759,0.0,0.1,0.1
H18,0.901,2.179,-0.663,0.1,0.4,-0.3
H19,2.883,-0.215,-0.142,0.2,0.1,0.3
H20,2.403,-1.119,-1.582,0.1,-0.1,0.0
H21,2.714,0.621,-1.700,0.1,0.2,-0.1
H22,0.434,0.848,-2.656,-0.1,-0.2,0.2
H23,0.205,-0.903,-2.462,-0.1,-0.1,0.0
H24,-0.946,0.212,-1.723,0.1,0.0,0.0